# Computed proton affinities (gas phase, 298.15 K, ±0.02 eV)

## Cc1ccc(CC(C#N)c2ccc(F)cc2)cc1

ion formed: atom | proton affinity (eV)
Cc1ccc(CC(C#[NH+])c2ccc(F)cc2)cc1: N | 8.484

## N#CC(Br)C[N+](=O)[O-]

[NH+]#CC(Br)C[N+](=O)[O-]: N | 7.825

## N#CC(Br)Cc1ccc(N)cc1

N#CC(Br)Cc1ccc([NH3+])cc1: N | 9.045
[NH+]#CC(Br)Cc1ccc(N)cc1: N | 8.332

## N#CC(C#N)Cc1ccc(C(F)(F)F)cc1

N#CC(C#[NH+])Cc1ccc(C(F)(F)F)cc1: N | 7.715

## N#CC(CB(O)O)OC(F)(F)F

[NH+]#CC(CB(O)O)OC(F)(F)F: N | 8.137
N#CC(CB(O)[OH2+])OC(F)(F)F: O | 7.809
N#CC(CB(O)O)[OH+]C(F)(F)F: O | 6.956

## N#CC(CBr)C(F)F

[NH+]#CC(CBr)C(F)F: N | 7.929